Computed electron affinities of radicals (isolated molecules, 298.15 K, machine-learned potential, ±1.7 kJ/mol)

| radical | anion | electron affinity (kJ/mol) |
| --- | --- | --- |
| N#C[CH]O | N#C[CH-]O | 108 |
| CS(=O)[CH]O | CS(=O)[CH-]O | 122 |
| C[Si](C)(C)C[O] | C[Si](C)(C)C[O-] | 145 |
| [O]CC1CO1 | [O-]CC1CO1 | 202 |
| [O]CCF | [O-]CCF | 205 |
| [CH2]S(=O)CO | [CH2-]S(=O)CO | 211 |
| [O]CO | [O-]CO | 216 |
| [O]CC(F)F | [O-]CC(F)F | 227 |
| [O]CF | [O-]CF | 246 |
| [O]CC(F)(F)F | [O-]CC(F)(F)F | 248 |
| N#CC[O] | N#CC[O-] | 266 |
| [O]B(O)CO | [O-]B(O)CO | 331 |